Reaction enthalpies from bond strengths, computed (gas phase, 298.15 K, bond dissociation enthalpies in kJ/mol, ±2 kJ/mol)

C=CC1CCN(Br)C(=O)C1 + Cl (hydrogen chloride) → C=CCl (vinyl chloride) + O=C1CCCCN1Br
Broken: C-C in C=CC1CCN(Br)C(=O)C1 418.3, Cl-H in Cl (hydrogen chloride) 431.1
Formed: C-Cl in C=CCl (vinyl chloride) 396.0, C-H in O=C1CCCCN1Br 415.4
ΔH = 849.4 - 811.4 = 38.0 kJ/mol